# Effects of one substituent, computed (isolated molecules, 298.15 K, ±2 kJ/mol)

## Bond dissociation enthalpy

substituent: molecule | product | bond dissociation enthalpy (kJ/mol)
nitro: C#CN1CCC([N+](=O)[O-])CC1 | C#CN1CC[C]([N+](=O)[O-])CC1 + [H] | 393
mercapto: C#CN1CCC(S)CC1 | C#CN1CC[C](S)CC1 + [H] | 392
dimethylamino: C#CN1CCC(N(C)C)CC1 | C#CN1CC[C](N(C)C)CC1 + [H] | 384
vinyl: C#CN1CCC(C=C)CC1 | C#CN1CC[C](C=C)CC1 + [H] | 352
trifluoromethyl: C#CN1CCC(C(F)(F)F)CC1 | C#CN1CC[C](C(F)(F)F)CC1 + [H] | 418
hydroxy: C#CN1CCC(O)CC1 | C#CN1CC[C](O)CC1 + [H] | 395
cyclopropyl: C#CN1CCC(C2CC2)CC1 | C#CN1CC[C](C2CC2)CC1 + [H] | 404
chloro: C#CN1CCC(Cl)CC1 | C#CN1CC[C](Cl)CC1 + [H] | 405
carbamoyl: C#CN1CCC(C(N)=O)CC1 | C#CN1CC[C](C(N)=O)CC1 + [H] | 388
benzyl: C#CN1CCC(Cc2ccccc2)CC1 | C#CN1CC[C](Cc2ccccc2)CC1 + [H] | 410
amino: C#CN1CCC(N)CC1 | C#CN1CC[C](N)CC1 + [H] | 382
acetoxy: C#CN1CCC(OC(C)=O)CC1 | C#CN1CC[C](OC(C)=O)CC1 + [H] | 417
ethynyl: C#CC1CCN(C#C)CC1 | C#C[C]1CCN(C#C)CC1 + [H] | 366
H: C#CN1CCCCC1 | C#CN1CC[CH]CC1 + [H] | 416
methoxy: C#CN1CCC(OC)CC1 | C#CN1CC[C](OC)CC1 + [H] | 398
acetyl: C#CN1CCC(C(C)=O)CC1 | C#CN1CC[C](C(C)=O)CC1 + [H] | 373
phenyl: C#CN1CCC(c2ccccc2)CC1 | C#CN1CC[C](c2ccccc2)CC1 + [H] | 372
isopropyl: C#CN1CCC(C(C)C)CC1 | C#CN1CC[C](C(C)C)CC1 + [H] | 408
ethyl: C#CN1CCC(CC)CC1 | C#CN1CC[C](CC)CC1 + [H] | 409
methylsulfonyl: C#CN1CCC(S(C)(=O)=O)CC1 | C#CN1CC[C](S(C)(=O)=O)CC1 + [H] | 408
bromo: C#CN1CCC(Br)CC1 | C#CN1CC[C](Br)CC1 + [H] | 408
carboxy: C#CN1CCC(C(=O)O)CC1 | C#CN1CC[C](C(=O)O)CC1 + [H] | 379
methoxycarbonyl: C#CN1CCC(C(=O)OC)CC1 | C#CN1CC[C](C(=O)OC)CC1 + [H] | 381
methyl: C#CN1CCC(C)CC1 | C#CN1CC[C](C)CC1 + [H] | 408
hydroxymethyl: C#CN1CCC(CO)CC1 | C#CN1CC[C](CO)CC1 + [H] | 411
methylthio: C#CN1CCC(SC)CC1 | C#CN1CC[C](SC)CC1 + [H] | 386
fluoro: C#CN1CCC(F)CC1 | C#CN1CC[C](F)CC1 + [H] | 414
formyl: C#CN1CCC(C=O)CC1 | C#CN1CC[C](C=O)CC1 + [H] | 363
cyano: C#CN1CCC(C#N)CC1 | C#CN1CC[C](C#N)CC1 + [H] | 378
aminomethyl: C#CN1CCC(CN)CC1 | C#CN1CC[C](CN)CC1 + [H] | 410
acetamido: C#CN1CCC(NC(C)=O)CC1 | C#CN1CC[C](NC(C)=O)CC1 + [H] | 373
tert-butyl: C#CN1CCC(C(C)(C)C)CC1 | C#CN1CC[C](C(C)(C)C)CC1 + [H] | 409

substituent: molecule | product | bond dissociation enthalpy (kJ/mol)
chloro: CC(C)(C)c1c[nH]c2cc(Cl)ccc12 | CC(C)(C)c1c[nH]c2[c]c(Cl)ccc12 + [H] | 481
methyl: Cc1ccc2c(C(C)(C)C)c[nH]c2c1 | Cc1[c]c2[nH]cc(C(C)(C)C)c2cc1 + [H] | 474
acetyl: CC(=O)c1ccc2c(C(C)(C)C)c[nH]c2c1 | CC(=O)c1[c]c2[nH]cc(C(C)(C)C)c2cc1 + [H] | 472
cyano: CC(C)(C)c1c[nH]c2cc(C#N)ccc12 | CC(C)(C)c1c[nH]c2[c]c(C#N)ccc12 + [H] | 481
ethynyl: C#Cc1ccc2c(C(C)(C)C)c[nH]c2c1 | C#Cc1[c]c2[nH]cc(C(C)(C)C)c2cc1 + [H] | 479
carboxy: CC(C)(C)c1c[nH]c2cc(C(=O)O)ccc12 | CC(C)(C)c1c[nH]c2[c]c(C(=O)O)ccc12 + [H] | 479
ethyl: CCc1ccc2c(C(C)(C)C)c[nH]c2c1 | CCc1[c]c2[nH]cc(C(C)(C)C)c2cc1 + [H] | 474
methylthio: CSc1ccc2c(C(C)(C)C)c[nH]c2c1 | CSc1[c]c2[nH]cc(C(C)(C)C)c2cc1 + [H] | 471
hydroxy: CC(C)(C)c1c[nH]c2cc(O)ccc12 | CC(C)(C)c1c[nH]c2[c]c(O)ccc12 + [H] | 479
trifluoromethyl: CC(C)(C)c1c[nH]c2cc(C(F)(F)F)ccc12 | CC(C)(C)c1c[nH]c2[c]c(C(F)(F)F)ccc12 + [H] | 480
isopropyl: CC(C)c1ccc2c(C(C)(C)C)c[nH]c2c1 | CC(C)c1[c]c2[nH]cc(C(C)(C)C)c2cc1 + [H] | 472
amino: CC(C)(C)c1c[nH]c2cc(N)ccc12 | CC(C)(C)c1c[nH]c2[c]c(N)ccc12 + [H] | 477
carbamoyl: CC(C)(C)c1c[nH]c2cc(C(N)=O)ccc12 | CC(C)(C)c1c[nH]c2[c]c(C(N)=O)ccc12 + [H] | 470
acetamido: CC(=O)Nc1ccc2c(C(C)(C)C)c[nH]c2c1 | CC(=O)Nc1[c]c2[nH]cc(C(C)(C)C)c2cc1 + [H] | 477
aminomethyl: CC(C)(C)c1c[nH]c2cc(CN)ccc12 | CC(C)(C)c1c[nH]c2[c]c(CN)ccc12 + [H] | 474
mercapto: CC(C)(C)c1c[nH]c2cc(S)ccc12 | CC(C)(C)c1c[nH]c2[c]c(S)ccc12 + [H] | 476
formyl: CC(C)(C)c1c[nH]c2cc(C=O)ccc12 | CC(C)(C)c1c[nH]c2[c]c(C=O)ccc12 + [H] | 478
methoxycarbonyl: COC(=O)c1ccc2c(C(C)(C)C)c[nH]c2c1 | COC(=O)c1[c]c2[nH]cc(C(C)(C)C)c2cc1 + [H] | 479
cyclopropyl: CC(C)(C)c1c[nH]c2cc(C3CC3)ccc12 | CC(C)(C)c1c[nH]c2[c]c(C3CC3)ccc12 + [H] | 473
nitro: CC(C)(C)c1c[nH]c2cc([N+](=O)[O-])ccc12 | CC(C)(C)c1c[nH]c2[c]c([N+](=O)[O-])ccc12 + [H] | 486
fluoro: CC(C)(C)c1c[nH]c2cc(F)ccc12 | CC(C)(C)c1c[nH]c2[c]c(F)ccc12 + [H] | 485
tert-butyl: CC(C)(C)c1ccc2c(C(C)(C)C)c[nH]c2c1 | CC(C)(C)c1[c]c2[nH]cc(C(C)(C)C)c2cc1 + [H] | 469
hydroxymethyl: CC(C)(C)c1c[nH]c2cc(CO)ccc12 | CC(C)(C)c1c[nH]c2[c]c(CO)ccc12 + [H] | 474
dimethylamino: CN(C)c1ccc2c(C(C)(C)C)c[nH]c2c1 | CN(C)c1[c]c2[nH]cc(C(C)(C)C)c2cc1 + [H] | 470
methoxy: COc1ccc2c(C(C)(C)C)c[nH]c2c1 | COc1[c]c2[nH]cc(C(C)(C)C)c2cc1 + [H] | 475
bromo: CC(C)(C)c1c[nH]c2cc(Br)ccc12 | CC(C)(C)c1c[nH]c2[c]c(Br)ccc12 + [H] | 479
vinyl: C=Cc1ccc2c(C(C)(C)C)c[nH]c2c1 | C=Cc1[c]c2[nH]cc(C(C)(C)C)c2cc1 + [H] | 473
H: CC(C)(C)c1c[nH]c2ccccc12 | CC(C)(C)c1c[nH]c2[c]cccc12 + [H] | 474
acetoxy: CC(=O)Oc1ccc2c(C(C)(C)C)c[nH]c2c1 | CC(=O)Oc1[c]c2[nH]cc(C(C)(C)C)c2cc1 + [H] | 476
methylsulfonyl: CC(C)(C)c1c[nH]c2cc(S(C)(=O)=O)ccc12 | CC(C)(C)c1c[nH]c2[c]c(S(C)(=O)=O)ccc12 + [H] | 482

## Deprotonation enthalpy

substituent: molecule | product | deprotonation enthalpy (kJ/mol)
4-(trifluoromethyl)phenyl: O=C(Cc1ccc(C(F)(F)F)cc1)c1cccs1 | O=C([CH-]c1ccc(C(F)(F)F)cc1)c1cccs1 | 1402
carboxy: O=C(O)CC(=O)c1cccs1 | O=C(O)[CH-]C(=O)c1cccs1 | 1365
H: 2-acetylthiophene (CC(=O)c1cccs1) | [CH2-]C(=O)c1cccs1 | 1511
4-methylphenyl: Cc1ccc(CC(=O)c2cccs2)cc1 | Cc1ccc([CH-]C(=O)c2cccs2)cc1 | 1443
methylthio: CSCC(=O)c1cccs1 | CS[CH-]C(=O)c1cccs1 | 1464
chloro: O=C(CCl)c1cccs1 | O=C([CH-]Cl)c1cccs1 | 1464
cyanomethyl: N#CCCC(=O)c1cccs1 | N#CC[CH-]C(=O)c1cccs1 | 1453